Calculated positions (Å), displacements from the relaxed shape (Å), forces (kJ/mol/Å, ±0.9) and work on the way back, half of force times distance (kJ/mol), a distorted molecule. Atoms in the order of the SMILES, hydrogens last

FC/C=N/CC1CC1:

Positions:
F1 1.818 1.511 3.499
C2 0.753 1.652 2.574
C3 0.758 0.530 1.553
N4 -0.417 0.020 1.253
C5 -0.352 -1.010 0.348
C6 -1.004 -0.564 -1.057
C7 -0.622 -1.195 -2.253
C8 -0.212 0.230 -2.097
H9 0.975 2.612 1.946
H10 -0.221 1.725 3.143
H11 1.734 0.240 1.212
H12 -0.897 -1.881 0.611
H13 0.650 -1.390 0.026
H14 -1.974 -0.281 -0.917
H15 -1.373 -1.345 -2.990
H16 0.161 -2.023 -2.310
H17 -0.665 0.965 -2.537
H18 0.863 0.374 -1.767

Displacements:
F1 -0.026 -0.010 0.101
C2 -0.018 -0.027 0.040
C3 0.029 0.001 -0.028
N4 -0.040 0.004 0.012
C5 -0.013 0.032 0.103
C6 -0.001 0.016 -0.035
C7 0.001 0.037 0.065
C8 -0.027 0.051 -0.072
H9 0.057 -0.005 -0.051
H10 -0.072 0.001 0.031
H11 0.040 0.057 0.019
H12 -0.022 0.019 -0.043
H13 -0.040 -0.035 0.003
H14 0.060 -0.003 -0.009
H15 0.022 0.035 0.067
H16 0.030 -0.018 -0.023
H17 -0.007 -0.016 0.033
H18 0.005 0.036 0.025

Forces:
F1 -82.7 -3.9 -78.4
C2 31.5 142.5 -77.7
C3 -311.3 23.0 158.9
N4 308.2 179.8 182.4
C5 21.7 -95.7 -502.2
C6 208.0 40.5 340.4
C7 160.1 -242.1 -274.4
C8 414.2 -386.6 422.5
H9 -48.2 -126.2 140.6
H10 117.9 -9.0 -77.3
H11 26.4 -52.0 -50.2
H12 -70.9 -59.1 72.9
H13 -16.7 46.9 61.7
H14 -237.9 60.7 12.4
H15 -55.1 -30.0 -43.6
H16 -98.6 134.0 34.5
H17 -229.6 372.1 -255.3
H18 -137.3 5.0 -67.2

Work:
F1 2.9
C2 3.8
C3 6.7
N4 4.7
C5 27.5
C6 5.7
C7 13.3
C8 30.7
H9 4.6
H10 5.4
H11 1.4
H12 1.3
H13 0.4
H14 7.3
H15 2.6
H16 3.1
H17 6.4
H18 1.1

Sum of the work: 129.0 kJ/mol. Energy above the relaxed shape: 127.0 kJ/mol